**Geometry and vibrations of CCCC(=O)OCO, C5H10O3, calculated (isolated molecules, Å, at the energy minimum)**

Vibrational wavenumbers, cm⁻¹: 34, 81, 135, 149, 196, 259, 312, 350, 425, 536, 567, 611, 687, 797, 885, 894, 914, 996, 1069, 1078, 1110, 1129, 1140, 1226, 1260, 1306, 1314, 1382, 1405, 1420, 1428, 1462, 1468, 1492, 1508, 1518, 1522, 1776, 3039, 3049, 3058, 3073, 3092, 3102, 3118, 3127, 3176, 3802
Zero-point energy: 403.6 kJ/mol
Entropy at 298.15 K (vibrations below 60 cm^-1 counted as 60): 389.1 J/(mol K)
Rotational constants (GHz): 5.293, 1.015, 0.973

18
C5H10O3
H -1.6106 0.2777 -1.2739
C 0.9852 2.5768 0.7114
H -1.0647 -2.4155 1.2749
H 2.0428 2.2768 -0.8296
C -1.1181 -0.2139 -0.4318
O -0.1681 1.7595 0.4429
C -0.8219 -1.6722 -0.7443
O 1.5889 3.0322 -0.4428
C 0.1206 0.5900 -0.1497
H -0.0792 -1.7204 -1.5400
H -0.1339 -3.4823 0.2273
O 1.2484 0.2629 -0.4398
H -1.7331 -2.1337 -1.1257
C -0.3258 -2.4394 0.4731
H 0.6010 -2.0097 0.8503
H -1.7921 -0.1128 0.4191
H 1.6657 1.9922 1.3293
H 0.5949 3.4320 1.2491